Bonds broken and formed, computed (gas phase, 298.15 K, bond dissociation enthalpies in kJ/mol, machine-learned potential, ±2 kJ/mol)

CP(C)CN=[N+]=[N-] + C -> CCN=[N+]=[N-] + CPC; broken C-P in CP(C)CN=[N+]=[N-] 266, C-H in C 438; formed C-C in CCN=[N+]=[N-] 343, P-H in CPC 335; ΔH 704 - 678 = 26 kJ/mol

[N-]=[N+]=NCC1CC1 + CCl -> CCN=[N+]=[N-] + ClC1CC1; broken C-C in [N-]=[N+]=NCC1CC1 381, C-Cl in CCl 350; formed C-C in CCN=[N+]=[N-] 343, C-Cl in ClC1CC1 384; ΔH 731 - 727 = 4 kJ/mol